Isomers, calculated (gas phase, 298.15 K)

**C8H11NO (±0.02 eV)**

| isomer | relative enthalpy (eV) |
| --- | --- |
| C[C@H]1CCC(=O)[C@H](C#N)C1 | 0.000 |
| N#CC[C@H]1C=CCC[C@@H]1O | 0.506 |
| CNc1ccccc1OC | 0.557 |
| C=C(C)[C@H](O)/C=C/CC#N | 1.371 |
| C#CCC/C=C\NC(C)=O | 1.680 |
| C#C[C@H]1CC[C@H](CN)C1=O | 1.792 |
| N#CCC1=C[C@H](CCO)C1 | 1.833 |
| C#CC[C@H]1NC(=O)[C@@H]1CC | 1.843 |
| C#C[C@H]1CCC[C@H](C=O)N1 | 2.061 |
| C#CCC(=O)N(C)CC=C | 2.276 |
| C#CCCOC(=N)CC=C | 2.608 |
| C#C[C@H]1CN(C=C)CCO1 | 3.035 |

**C8H10O2S (±0.009 eV)**

| isomer | relative enthalpy (eV) |
| --- | --- |
| C[S@](=O)/C=C/C=C/C=C/C=O | 0.000 |
| C[S@](=O)/C=C/C=C\C=C\C=O | 0.059 |
| C[S@](=O)/C=C/C=C/C=C\C=O | 0.117 |
| C[S@](=O)/C=C/C=C\C=C/C=O | 0.188 |